## Bonds broken and formed, computed (isolated molecules, 298.15 K, bond dissociation enthalpies in kJ/mol, from a machine-learned potential, ±2 kJ/mol)

OCc1cscc1CO + C -> CO + Cc1cscc1CO
Broken: O-C in OCc1cscc1CO 352, C-H in C 438
Formed: O-C in CO 384, C-H in Cc1cscc1CO 378
ΔH = 790 - 762 = 28 kJ/mol